## Reaction thermochemistry, computed (gas phase, 298.15 K, ±3 kJ/mol)

reaction	heat of reaction (kJ/mol)	ΔG (kJ/mol)
O=[N+]([O-])C1CC(CO)CO1 → C=C1COC([N+](=O)[O-])C1 + O	37	-9
O=[N+]([O-])C1CC(CO)CO1 + ClCl → O=[N+]([O-])C1CC(C(O)Cl)CO1 + Cl	-140	-137
O=[N+]([O-])C1CC(CO)CO1 + C → CC1COC([N+](=O)[O-])C1 + CO	23	15
O=[N+]([O-])C1CC(CO)CO1 + 3 [H][H] → NC1CC(CO)CO1 + 2 O	-449	-431